Computed conformers of C=C(C)CCCCC(C)=O (isolated molecules, atoms numbered as in the SMILES, hydrogens last, from a machine-learned potential, ±0.4 kJ/mol):

| conformer | shape | relative energy (kJ/mol) |
| --- | --- | --- |
| 1 | C1-C2-C4-C5 123°; C2-C4-C5-C6 -58°; C4-C5-C6-C7 178°; C5-C6-C7-C8 -71°; C6-C7-C8-C9 172° | 0.0 |
| 2 | C1-C2-C4-C5 -8°; C2-C4-C5-C6 -72°; C4-C5-C6-C7 178°; C5-C6-C7-C8 -71°; C6-C7-C8-C9 171° | 3.6 |
| 3 | C1-C2-C4-C5 1°; C2-C4-C5-C6 -180°; C4-C5-C6-C7 179°; C5-C6-C7-C8 -72°; C6-C7-C8-C9 170° | 3.8 |
| 4 | C1-C2-C4-C5 121°; C2-C4-C5-C6 -55°; C4-C5-C6-C7 -61°; C5-C6-C7-C8 -175°; C6-C7-C8-C9 -178° | 4.1 |
| 5 | C1-C2-C4-C5 0°; C2-C4-C5-C6 -180°; C4-C5-C6-C7 -180°; C5-C6-C7-C8 -180°; C6-C7-C8-C9 180° | 4.3 |